Calculated conformers (isolated molecules, atoms numbered as in the SMILES, hydrogens last, ±0.1 kcal/mol):

**CS(=O)(=O)[C@@H]1C[C@@H]1CC(=O)O**

conformer,shape,relative energy (kcal/mol)
1,C1-S2-C5-C6 162°; C6-C7-C8-C9 -154°; C7-C8-C9-O10 11°; C8-C9-O11-H21 -179°,0.00
2,C1-S2-C5-C6 -92°; C6-C7-C8-C9 92°; C7-C8-C9-O10 2°; C8-C9-O11-H21 -179°,1.70
3,C1-S2-C5-C6 145°; C6-C7-C8-C9 86°; C7-C8-C9-O10 0°; C8-C9-O11-H21 180°,1.85
4,C1-S2-C5-C6 -99°; C6-C7-C8-C9 -160°; C7-C8-C9-O10 -20°; C8-C9-O11-H21 179°,2.21

**CS(=O)(=O)[C@@H]1C[C@H]1CC(=O)O**

conformer,shape,relative energy (kcal/mol)
1,C1-S2-C5-C6 149°; C6-C7-C8-C9 152°; C7-C8-C9-O10 -3°; C8-C9-O11-H21 180°,0.00
2,C1-S2-C5-C6 -82°; C6-C7-C8-C9 33°; C7-C8-C9-O10 7°; C8-C9-O11-H21 -179°,1.74
3,C1-S2-C5-C6 148°; C6-C7-C8-C9 156°; C7-C8-C9-O10 129°; C8-C9-O11-H21 -178°,2.15
4,C1-S2-C5-C6 -80°; C6-C7-C8-C9 -87°; C7-C8-C9-O10 -2°; C8-C9-O11-H21 179°,2.16
5,C1-S2-C5-C6 147°; C6-C7-C8-C9 -86°; C7-C8-C9-O10 -5°; C8-C9-O11-H21 179°,2.50

**CC(=O)Nc1ccc([N+](=O)[O-])nc1**

conformer,shape,relative energy (kcal/mol)
1,C1-C2-N4-C5 -179°; C2-N4-C5-C6 -1°; C7-C8-N9-O10 0°,0.00
2,C1-C2-N4-C5 178°; C2-N4-C5-C6 -179°; C7-C8-N9-O10 0°,1.25
3,C1-C2-N4-C5 0°; C2-N4-C5-C6 0°; C7-C8-N9-O10 1°,4.69
4,C1-C2-N4-C5 1°; C2-N4-C5-C6 179°; C7-C8-N9-O10 0°,5.05